**Conformers, calculated (gas phase, atoms numbered as in the SMILES, hydrogens last, ±0.1 kcal/mol)**

CS[C@@H]1C[C@@H]2SCCC[C@@H](/C=N/c3cn[nH]n3)[C@H]2CN1

conformer: shape | energy above the lowest (kcal/mol)
1: C1-S2-C3-C4 60°; C9-C10-C11-N12 1°; C11-N12-C13-C14 151°; S2 on C3 equatorial; S6 on C5 equatorial; C10 on C18 equatorial | 0.00
2: C1-S2-C3-C4 -170°; C9-C10-C11-N12 4°; C11-N12-C13-C14 154°; S2 on C3 equatorial; S6 on C5 equatorial; C10 on C18 equatorial | 1.93
3: C1-S2-C3-C4 60°; C9-C10-C11-N12 6°; C11-N12-C13-C14 -154°; S2 on C3 equatorial; S6 on C5 equatorial; C10 on C18 equatorial | 2.81
4: C1-S2-C3-C4 -80°; C9-C10-C11-N12 -133°; C11-N12-C13-C14 -155°; S2 on C3 equatorial; S6 on C5 equatorial; C10 on C18 equatorial | 2.86
5: C1-S2-C3-C4 -79°; C9-C10-C11-N12 -134°; C11-N12-C13-C14 157°; S2 on C3 equatorial; S6 on C5 equatorial; C10 on C18 equatorial | 3.09

CS[C@@H]1C[C@@H]2SCCC[C@H](/C=N/c3cn[nH]n3)[C@@H]2CN1

1: C1-S2-C3-C4 62°; C9-C10-C11-N12 106°; C11-N12-C13-C14 158° | 0.00
2: C1-S2-C3-C4 63°; C9-C10-C11-N12 108°; C11-N12-C13-C14 164° | 0.02
3: C1-S2-C3-C4 63°; C9-C10-C11-N12 -17°; C11-N12-C13-C14 -169° | 0.33
4: C1-S2-C3-C4 62°; C9-C10-C11-N12 -3°; C11-N12-C13-C14 168° | 0.41
5: C1-S2-C3-C4 63°; C9-C10-C11-N12 133°; C11-N12-C13-C14 159° | 1.56